Electron affinities of radicals, calculated (gas phase, 298.15 K, from a machine-learned potential, ±0.5 kcal/mol)

radical         anion            electron affinity (kcal/mol)
CC1CCCC[C]1C#N  CC1CCCC[C-]1C#N  30.7